Calculated conformers of C=Cc1oc(NC(C)=O)cc1/C=C(\F)c1nncn1C=O (gas phase, atoms numbered as in the SMILES, hydrogens last, ±0.4 kJ/mol)

| conformer | shape | ΔE (kJ/mol) |
| --- | --- | --- |
| 1 | C1-C2-C3-O4 -1°; O4-C5-N6-C7 -179°; C5-N6-C7-C8 -178°; C10-C11-C12-C13 1°; C12-C13-C15-N16 0° | 0.00 |
| 2 | C1-C2-C3-O4 -155°; O4-C5-N6-C7 179°; C5-N6-C7-C8 -177°; C10-C11-C12-C13 16°; C12-C13-C15-N16 -3° | 8.37 |
| 3 | C1-C2-C3-O4 1°; O4-C5-N6-C7 159°; C5-N6-C7-C8 0°; C10-C11-C12-C13 1°; C12-C13-C15-N16 -10° | 10.16 |
| 4 | C1-C2-C3-O4 1°; O4-C5-N6-C7 179°; C5-N6-C7-C8 -178°; C10-C11-C12-C13 2°; C12-C13-C15-N16 -39° | 16.39 |